Calculated positions (Å), molecules relaxed and distorted. Atoms in the order of the SMILES, hydrogens last

CCSC(=O)C[SiH3]

Relaxed:
17
positions
C -1.411 -1.863 1.155
C -1.517 -1.724 -0.352
S -1.272 -0.027 -0.920
C 0.500 0.049 -0.850
O 1.189 -0.901 -0.565
C 1.045 1.415 -1.138
Si 1.565 2.271 0.461
H -0.419 -1.572 1.495
H -2.149 -1.240 1.657
H -1.579 -2.900 1.448
H -0.775 -2.336 -0.861
H -2.506 -2.003 -0.713
H 0.310 2.032 -1.654
H 1.928 1.305 -1.768
H 2.684 1.539 1.075
H 0.421 2.308 1.389
H 1.984 3.649 0.140

2.410 eV higher:
17
positions
C -1.511 -1.880 1.143
C -1.453 -1.616 -0.352
S -1.316 0.035 -0.999
C 0.567 0.010 -0.856
O 1.120 -0.939 -0.554
C 0.957 1.476 -1.053
Si 1.570 2.185 0.548
H -0.439 -1.570 1.464
H -2.215 -1.153 1.700
H -1.508 -2.811 1.471
H -0.880 -2.254 -0.831
H -2.486 -2.057 -0.727
H 0.296 2.024 -1.647
H 1.867 1.261 -1.742
H 2.563 1.559 1.086
H 0.339 2.356 1.341
H 1.794 3.629 0.171

NC[C@@H]1CC(=O)N([N+](=O)[O-])C1

Relaxed:
20
positions
N 0.942 -2.001 -1.679
C -0.081 -1.852 -0.648
C 0.247 -0.666 0.237
C -0.818 -0.368 1.289
C -0.746 1.127 1.532
O -1.285 1.755 2.396
N 0.069 1.627 0.490
N 0.127 2.981 0.160
O 0.391 3.217 -1.009
O -0.060 3.780 1.046
C 0.357 0.641 -0.549
H 1.806 -2.335 -1.273
H 0.660 -2.688 -2.363
H -0.216 -2.741 -0.022
H -1.033 -1.660 -1.146
H 1.202 -0.842 0.739
H -0.702 -0.904 2.227
H -1.820 -0.576 0.905
H -0.381 0.694 -1.351
H 1.339 0.814 -0.975

0.341 eV higher:
20
positions
N 0.932 -1.984 -1.680
C -0.090 -1.865 -0.645
C 0.241 -0.684 0.254
C -0.846 -0.359 1.291
C -0.728 1.106 1.522
O -1.267 1.757 2.409
N 0.078 1.630 0.494
N 0.132 2.968 0.135
O 0.374 3.182 -1.010
O -0.107 3.817 1.051
C 0.307 0.669 -0.540
H 1.817 -2.320 -1.288
H 0.657 -2.719 -2.354
H -0.243 -2.727 0.019
H -1.054 -1.649 -1.150
H 1.210 -0.853 0.712
H -0.703 -0.890 2.222
H -1.815 -0.558 0.923
H -0.389 0.684 -1.366
H 1.308 0.822 -0.968

CC(=O)CN(C=O)CC1CC1

Relaxed:
24
positions
C -0.990 3.115 -0.062
C -0.599 1.826 0.609
O -1.212 1.360 1.541
C 0.631 1.139 0.035
N 1.043 -0.015 0.786
C 1.971 0.162 1.760
O 2.548 1.208 1.989
C 0.282 -1.248 0.689
C 0.260 -1.817 -0.702
C -0.819 -2.805 -1.039
C -0.850 -1.429 -1.640
H -0.244 3.876 0.170
H -1.961 3.439 0.296
H -1.007 2.997 -1.146
H 1.455 1.854 0.027
H 0.419 0.858 -0.998
H 2.172 -0.761 2.323
H -0.743 -1.075 1.029
H 0.740 -1.958 1.379
H 1.232 -1.989 -1.144
H -1.543 -3.028 -0.269
H -0.565 -3.635 -1.680
H -0.621 -1.329 -2.690
H -1.599 -0.745 -1.266

0.258 eV higher:
24
positions
C -0.988 3.120 -0.056
C -0.593 1.829 0.630
O -1.220 1.370 1.583
C 0.657 1.114 0.033
N 1.031 -0.021 0.788
C 1.973 0.141 1.741
O 2.540 1.211 1.976
C 0.288 -1.242 0.699
C 0.264 -1.825 -0.685
C -0.762 -2.840 -1.043
C -0.822 -1.410 -1.648
H -0.234 3.881 0.170
H -1.977 3.409 0.306
H -1.015 3.026 -1.158
H 1.446 1.844 0.021
H 0.434 0.859 -1.001
H 2.159 -0.767 2.329
H -0.743 -1.060 0.984
H 0.763 -1.972 1.357
H 1.252 -1.970 -1.163
H -1.519 -3.017 -0.281
H -0.569 -3.642 -1.664
H -0.648 -1.338 -2.681
H -1.581 -0.761 -1.278